Calculated conformers (gas phase, atoms numbered as in the SMILES, hydrogens last, machine-learned potential, ±0.1 kcal/mol)

CC(=O)ONCC1CC1

| conformer | shape | ΔE (kcal/mol) |
| --- | --- | --- |
| 1 | C1-C2-O4-N5 -177°; C2-O4-N5-C6 90°; O4-N5-C6-C7 -172°; N5-C6-C7-C8 151° | 0.00 |
| 2 | C1-C2-O4-N5 178°; C2-O4-N5-C6 -103°; O4-N5-C6-C7 60°; N5-C6-C7-C8 -88°; hydrogen bond N5-H···O3 2.03 Å | 0.12 |
| 3 | C1-C2-O4-N5 178°; C2-O4-N5-C6 117°; O4-N5-C6-C7 -60°; N5-C6-C7-C8 -76°; hydrogen bond N5-H···O3 2.00 Å | 0.50 |
| 4 | C1-C2-O4-N5 178°; C2-O4-N5-C6 -95°; O4-N5-C6-C7 -72°; N5-C6-C7-C8 160°; hydrogen bond N5-H···O3 2.06 Å | 0.93 |
| 5 | C1-C2-O4-N5 -179°; C2-O4-N5-C6 93°; O4-N5-C6-C7 -172°; N5-C6-C7-C8 -77°; hydrogen bond N5-H···O3 2.07 Å | 1.03 |

CC(=O)ONC[C@@H]1CO1

| conformer | shape | ΔE (kcal/mol) |
| --- | --- | --- |
| 1 | C1-C2-O4-N5 -175°; C2-O4-N5-C6 98°; O4-N5-C6-C7 -60°; N5-C6-C7-C8 151°; hydrogen bond N5-H···O3 2.05 Å | 0.00 |
| 2 | C1-C2-O4-N5 179°; C2-O4-N5-C6 -103°; O4-N5-C6-C7 60°; N5-C6-C7-C8 -95°; hydrogen bond N5-H···O3 2.04 Å | 0.73 |
| 3 | C1-C2-O4-N5 178°; C2-O4-N5-C6 -95°; O4-N5-C6-C7 179°; N5-C6-C7-C8 28°; hydrogen bond N5-H···O3 2.08 Å | 1.25 |
| 4 | C1-C2-O4-N5 178°; C2-O4-N5-C6 -92°; O4-N5-C6-C7 179°; N5-C6-C7-C8 -93°; hydrogen bond N5-H···O3 2.07 Å | 1.31 |
| 5 | C1-C2-O4-N5 179°; C2-O4-N5-C6 -98°; O4-N5-C6-C7 -73°; N5-C6-C7-C8 -94°; hydrogen bond N5-H···O3 2.03 Å | 1.42 |